Computed bonds broken and formed (isolated molecules, 298.15 K, bond dissociation enthalpies in kcal/mol, from a machine-learned potential, ±0.5 kcal/mol)

O=CC1CCC(=O)N1 + chlorine (ClCl) → O=CC1CC(Cl)C(=O)N1 + hydrogen chloride (Cl): ΔH -26.9 kcal/mol
  broken: C-H in O=CC1CCC(=O)N1 95.7, Cl-Cl in chlorine (ClCl) 57.8
  formed: C-Cl in O=CC1CC(Cl)C(=O)N1 77.4, H-Cl in hydrogen chloride (Cl) 103.0